# Conformers, calculated (gas phase, atoms numbered as in the SMILES, hydrogens last, machine-learned potential, ±0.1 kcal/mol)

## CO[C@H]1C[C@H]2CCO[C@H]2C[C@H](/C=N/[C@H]2C[C@@H](C(C)(C)SC)S2)N1

conformer	shape	ΔE (kcal/mol)
1	C1-O2-C3-C4 171°; C10-C11-C12-N13 -138°; C12-N13-C14-C15 -118°; C15-C16-C17-C18 173°; C16-C17-S20-C21 177°	0.00
2	C1-O2-C3-C4 173°; C10-C11-C12-N13 -139°; C12-N13-C14-C15 137°; C15-C16-C17-C18 171°; C16-C17-S20-C21 -66°	2.12
3	C1-O2-C3-C4 68°; C10-C11-C12-N13 -136°; C12-N13-C14-C15 -115°; C15-C16-C17-C18 -72°; C16-C17-S20-C21 51°	2.32
4	C1-O2-C3-C4 67°; C10-C11-C12-N13 -136°; C12-N13-C14-C15 141°; C15-C16-C17-C18 -74°; C16-C17-S20-C21 52°	4.85
5	C1-O2-C3-C4 168°; C10-C11-C12-N13 -114°; C12-N13-C14-C15 148°; C15-C16-C17-C18 172°; C16-C17-S20-C21 -67°; hydrogen bond N23-H···N13 2.14 Å	4.90

## CO[C@H]1C[C@H]2CCO[C@@H]2C[C@H](/C=N\[C@@H]2C[C@@H](C(C)(C)SC)S2)N1

conformer	shape	ΔE (kcal/mol)
1	C1-O2-C3-C4 173°; C10-C11-C12-N13 64°; C12-N13-C14-C15 156°; C15-C16-C17-C18 170°; C16-C17-S20-C21 -67°	0.00
2	C1-O2-C3-C4 169°; C10-C11-C12-N13 -67°; C12-N13-C14-C15 -148°; C15-C16-C17-C18 175°; C16-C17-S20-C21 -65°	1.71
3	C1-O2-C3-C4 170°; C10-C11-C12-N13 -69°; C12-N13-C14-C15 -149°; C15-C16-C17-C18 175°; C16-C17-S20-C21 -60°	2.18
4	C1-O2-C3-C4 164°; C10-C11-C12-N13 134°; C12-N13-C14-C15 159°; C15-C16-C17-C18 52°; C16-C17-S20-C21 65°	2.92
5	C1-O2-C3-C4 65°; C10-C11-C12-N13 142°; C12-N13-C14-C15 -88°; C15-C16-C17-C18 -73°; C16-C17-S20-C21 177°	3.11

## CO[C@H]1C[C@@H]2CCO[C@H]2C[C@@H](/C=N\[C@H]2C[C@H](C(C)(C)SC)S2)N1

conformer	shape	ΔE (kcal/mol)
1	C1-O2-C3-C4 167°; C10-C11-C12-N13 -111°; C12-N13-C14-C15 -171°; C15-C16-C17-C18 68°; C16-C17-S20-C21 164°	0.00
2	C1-O2-C3-C4 167°; C10-C11-C12-N13 -126°; C12-N13-C14-C15 -160°; C15-C16-C17-C18 -53°; C16-C17-S20-C21 59°	0.14
3	C1-O2-C3-C4 84°; C10-C11-C12-N13 -131°; C12-N13-C14-C15 -170°; C15-C16-C17-C18 74°; C16-C17-S20-C21 -52°	1.48
4	C1-O2-C3-C4 151°; C10-C11-C12-N13 -168°; C12-N13-C14-C15 169°; C15-C16-C17-C18 71°; C16-C17-S20-C21 -62°	1.91
5	C1-O2-C3-C4 68°; C10-C11-C12-N13 -158°; C12-N13-C14-C15 163°; C15-C16-C17-C18 -48°; C16-C17-S20-C21 -51°	2.08

## CO[C@H]1C[C@@H]2CCO[C@H]2C[C@@H](/C=N\[C@H]2C[C@@H](C(C)(C)SC)S2)N1

conformer	shape	ΔE (kcal/mol)
1	C1-O2-C3-C4 167°; C10-C11-C12-N13 -95°; C12-N13-C14-C15 -172°; C15-C16-C17-C18 -74°; C16-C17-S20-C21 52°	0.00
2	C1-O2-C3-C4 82°; C10-C11-C12-N13 -143°; C12-N13-C14-C15 -127°; C15-C16-C17-C18 50°; C16-C17-S20-C21 52°	0.88
3	C1-O2-C3-C4 65°; C10-C11-C12-N13 -129°; C12-N13-C14-C15 -156°; C15-C16-C17-C18 49°; C16-C17-S20-C21 51°	1.10
4	C1-O2-C3-C4 69°; C10-C11-C12-N13 -135°; C12-N13-C14-C15 -142°; C15-C16-C17-C18 -62°; C16-C17-S20-C21 -69°	1.71
5	C1-O2-C3-C4 167°; C10-C11-C12-N13 -77°; C12-N13-C14-C15 122°; C15-C16-C17-C18 -68°; C16-C17-S20-C21 84°	2.89

## CO[C@H]1C[C@H]2CCOC[C@]21C(=O)c1ccc2ccccc2c1

conformer	shape	ΔE (kcal/mol)
1	C1-O2-C3-C4 74°; C9-C10-C11-O12 -115°; C10-C11-C13-C14 10°; C4 on C5 axial; C11 on C10 axial; C3 on C10 axial	0.00
2	C1-O2-C3-C4 176°; C9-C10-C11-O12 101°; C10-C11-C13-C14 -154°	0.03
3	C1-O2-C3-C4 176°; C9-C10-C11-O12 98°; C10-C11-C13-C14 33°	0.98
4	C1-O2-C3-C4 72°; C9-C10-C11-O12 -101°; C10-C11-C13-C14 -179°	1.44

## CO[C@H]1C[C@H]2CCOC[C@@]21C(=O)c1ccc2ccccc2c1

conformer	shape	ΔE (kcal/mol)
1	C1-O2-C3-C4 67°; C9-C10-C11-O12 128°; C10-C11-C13-C14 -30°; C4 on C5 equatorial; C11 on C10 axial; C3 on C10 equatorial	0.00
2	C1-O2-C3-C4 174°; C9-C10-C11-O12 138°; C10-C11-C13-C14 -115°; C4 on C5 equatorial; C11 on C10 axial; C3 on C10 equatorial	1.92
3	C1-O2-C3-C4 171°; C9-C10-C11-O12 137°; C10-C11-C13-C14 75°; C4 on C5 equatorial; C11 on C10 axial; C3 on C10 equatorial	2.10
4	C1-O2-C3-C4 68°; C9-C10-C11-O12 127°; C10-C11-C13-C14 -21°	2.16